Calculated bond dissociation enthalpies of C=CC(COC)OC=N (gas phase, 298.15 K, ±0.5 kcal/mol)

bond,radicals formed,bond dissociation enthalpy (kcal/mol)
C-C,vinyl radical ([CH]=C) + COC[CH]OC=N,98.9
C-C,C=C[CH]OC=N + [CH2]OC,70.1
C-O,[CH2]C(C=C)OC=N + methoxy radical (C[O]),85.9
C-O,C=CC(C[O])OC=N + methyl radical ([CH3]),83.1
C-O,C=C[CH]COC + N=C[O],67.7
C-O,C=CC([O])COC + [CH]=N,97.3
C-H,[CH]=CC(COC)OC=N + hydrogen atom ([H]),111.8
C-H,C=[C]C(COC)OC=N + hydrogen atom ([H]),109.3
C-H,C=C[C](COC)OC=N + hydrogen atom ([H]),85.3
C-H,C=CC([CH]OC)OC=N + hydrogen atom ([H]),94.7
C-H,[CH2]OCC(C=C)OC=N + hydrogen atom ([H]),96.6
C-H,C=CC(COC)O[C]=N + hydrogen atom ([H]),101.0
N-H,C=CC(COC)OC=[N] + hydrogen atom ([H]),99.1